## Calculated conformers (isolated molecules, atoms numbered as in the SMILES, hydrogens last, ±0.004 eV)

### O[C@@H](c1ccccc1)[C@@H]1CCCNC1

conformer  shape                                                                        energy above the lowest (eV)
1          H15-O1-C2-C3 49°; O1-C2-C3-C4 -131°; O1-C2-C9-C10 180°; C2 on C9 equatorial  0.000
2          H15-O1-C2-C3 57°; O1-C2-C3-C4 -155°; O1-C2-C9-C10 62°; C2 on C9 equatorial   0.042
3          H15-O1-C2-C3 178°; O1-C2-C3-C4 -163°; O1-C2-C9-C10 64°; C2 on C9 equatorial  0.077
4          H15-O1-C2-C3 -175°; O1-C2-C3-C4 33°; O1-C2-C9-C10 -63°; C2 on C9 equatorial  0.088
5          H15-O1-C2-C3 50°; O1-C2-C3-C4 52°; O1-C2-C9-C10 -177°                        0.291

### O[C@@H](c1ccccc1)[C@@H]1CCCO1

conformer  shape                                                                                    energy above the lowest (eV)
1          H14-O1-C2-C3 -166°; O1-C2-C3-C4 39°; O1-C2-C9-C10 170°; hydrogen bond O1-H···O13 2.17 Å  0.000
2          H14-O1-C2-C3 60°; O1-C2-C3-C4 24°; O1-C2-C9-C10 -72°                                     0.041
3          H14-O1-C2-C3 -82°; O1-C2-C3-C4 16°; O1-C2-C9-C10 63°; hydrogen bond O1-H···O13 2.15 Å    0.066
4          H14-O1-C2-C3 61°; O1-C2-C3-C4 22°; O1-C2-C9-C10 -64°                                     0.068
5          H14-O1-C2-C3 -69°; O1-C2-C3-C4 -76°; O1-C2-C9-C10 65°                                    0.074

### O[C@@H](c1ccccc1)[C@H]1CCCO1

conformer  shape                                                                                      energy above the lowest (eV)
1          H14-O1-C2-C3 -170°; O1-C2-C3-C4 -162°; O1-C2-C9-C10 -63°; hydrogen bond O1-H···O13 2.20 Å  0.000
2          H14-O1-C2-C3 -85°; O1-C2-C3-C4 40°; O1-C2-C9-C10 -172°; hydrogen bond O1-H···O13 2.14 Å    0.046
3          H14-O1-C2-C3 -83°; O1-C2-C3-C4 45°; O1-C2-C9-C10 -177°; hydrogen bond O1-H···O13 2.22 Å    0.072
4          H14-O1-C2-C3 66°; O1-C2-C3-C4 22°; O1-C2-C9-C10 -47°                                       0.110
5          H14-O1-C2-C3 47°; O1-C2-C3-C4 -141°; O1-C2-C9-C10 59°                                      0.118

### O[C@@H](c1ccccc1)[C@@H]1CCCS[C@@H]2[C@@H]1CN[C@@H]1CCCC[C@@H]21

conformer  shape                                                                                                                                                                                            energy above the lowest (eV)
1          H24-O1-C2-C3 52°; O1-C2-C3-C4 51°; O1-C2-C9-C10 -173°; S13 on C14 equatorial; C9 on C15 equatorial; C19 on C18 equatorial; C22 on C23 equatorial; N17 on C18 equatorial; C14 on C23 equatorial   0.000
2          H24-O1-C2-C3 -99°; O1-C2-C3-C4 21°; O1-C2-C9-C10 59°; S13 on C14 equatorial; C9 on C15 equatorial; C19 on C18 equatorial; C22 on C23 equatorial; N17 on C18 equatorial; C14 on C23 equatorial    0.103
3          H24-O1-C2-C3 46°; O1-C2-C3-C4 52°; O1-C2-C9-C10 176°; S13 on C14 equatorial; C9 on C15 equatorial; C19 on C18 equatorial; C22 on C23 equatorial; N17 on C18 equatorial; C14 on C23 equatorial    0.110
4          H24-O1-C2-C3 63°; O1-C2-C3-C4 15°; O1-C2-C9-C10 57°; S13 on C14 equatorial; C9 on C15 equatorial; C19 on C18 equatorial; C22 on C23 equatorial; N17 on C18 equatorial; C14 on C23 equatorial     0.158
5          H24-O1-C2-C3 -174°; O1-C2-C3-C4 54°; O1-C2-C9-C10 179°; S13 on C14 equatorial; C9 on C15 equatorial; C19 on C18 equatorial; C22 on C23 equatorial; N17 on C18 equatorial; C14 on C23 equatorial  0.161

### O[C@@H](c1ccccc1)[C@@H]1CCCS[C@@H]2[C@@H]1CN[C@H]1CCCC[C@H]21

conformer  shape                                                    energy above the lowest (eV)
1          H24-O1-C2-C3 54°; O1-C2-C3-C4 -140°; O1-C2-C9-C10 -61°   0.000
2          H24-O1-C2-C3 48°; O1-C2-C3-C4 -134°; O1-C2-C9-C10 -161°  0.042
3          H24-O1-C2-C3 49°; O1-C2-C3-C4 52°; O1-C2-C9-C10 177°     0.062
4          H24-O1-C2-C3 -66°; O1-C2-C3-C4 -132°; O1-C2-C9-C10 -64°  0.098

### O[C@@H](c1ccccc1)[C@@H]1CCCS[C@@H]2[C@H]3CCCC[C@@H]3NC[C@@H]12

conformer  shape                                                                                                                                                                                             energy above the lowest (eV)
1          H24-O1-C2-C3 46°; O1-C2-C3-C4 -126°; O1-C2-C9-C10 -173°; S13 on C14 equatorial; C16 on C15 equatorial; C19 on C20 equatorial; C9 on C23 equatorial; C14 on C15 equatorial; N21 on C20 equatorial  0.000
2          H24-O1-C2-C3 70°; O1-C2-C3-C4 180°; O1-C2-C9-C10 61°; S13 on C14 equatorial; C16 on C15 equatorial; C19 on C20 equatorial; C9 on C23 equatorial; C14 on C15 equatorial; N21 on C20 equatorial     0.040
3          H24-O1-C2-C3 -80°; O1-C2-C3-C4 176°; O1-C2-C9-C10 54°; S13 on C14 equatorial; C16 on C15 equatorial; C19 on C20 equatorial; C9 on C23 equatorial; C14 on C15 equatorial; N21 on C20 equatorial    0.095
4          H24-O1-C2-C3 174°; O1-C2-C3-C4 -24°; O1-C2-C9-C10 -73°; S13 on C14 equatorial; C16 on C15 equatorial; C19 on C20 equatorial; C9 on C23 equatorial; C14 on C15 equatorial; N21 on C20 equatorial   0.119